# Geometry and vibrations, calculated (isolated molecules, Å, at the energy minimum)

## CN(C)[C@@H]1C=C[C@H](F)C=C1, C8H12FN

22
CN(C)[C@@H]1C=C[C@H](F)C=C1 C8H12FN
H 0.90 1.78 -0.51
C -0.64 0.19 2.55
C -1.37 1.05 1.57
H -1.91 1.46 -0.42
F 0.18 1.02 3.34
C 0.51 -0.90 -2.45
C -1.37 0.81 0.26
H -1.39 -1.02 -0.79
C 0.22 -0.85 1.91
C 1.23 1.00 -1.19
C -0.64 -0.33 -0.39
H -1.91 1.89 1.98
N 0.10 0.16 -1.56
H 0.84 -1.87 0.20
H 0.92 -0.46 -3.36
H -0.35 -1.51 -2.72
C 0.21 -1.09 0.60
H 2.04 0.44 -0.72
H -1.34 -0.27 3.25
H 0.85 -1.42 2.58
H 1.29 -1.56 -2.02
H 1.62 1.48 -2.10

Frequencies (harmonic, cm-1): 41, 85, 178, 204, 245, 252, 299, 321, 356, 407, 439, 508, 550, 576, 633, 740, 744, 879, 923, 935, 955, 1000, 1007, 1036, 1040, 1070, 1077, 1122, 1125, 1179, 1190, 1206, 1216, 1308, 1344, 1345, 1366, 1386, 1425, 1443, 1447, 1471, 1489, 1503, 1509, 1524, 1688, 1733, 2955, 2967, 3000, 3036, 3072, 3081, 3120, 3130, 3164, 3172, 3185, 3192
Zero-point energy: 494 kJ/mol
Entropy at 298.15 K (vibrations below 60 cm^-1 counted as 60): 402.6 J/(mol K)
Rotational constants (GHz): 2.762, 0.829, 0.796

## NCCCCCOS(=O)(=O)O, C5H13NO4S

24
NCCCCCOS(=O)(=O)O C5H13NO4S
H -2.39 -2.18 -1.16
O 1.45 -1.01 0.65
H -2.89 -0.22 0.13
C -0.30 1.32 1.12
O 1.82 1.29 -0.14
O 3.32 -0.42 -0.79
S 2.59 0.00 0.35
H -1.53 -0.97 0.93
O 3.21 0.28 1.59
H -0.29 -2.87 -0.70
H 0.90 -1.27 -0.16
N -0.27 -1.96 -1.15
C -1.83 -0.45 0.02
H -0.93 2.02 1.68
C -1.01 0.83 -0.15
H -1.64 1.63 -0.56
C -1.63 -1.39 -1.16
H -0.10 0.48 1.78
C 1.01 2.03 0.80
H 0.84 2.97 0.29
H -1.76 -0.83 -2.09
H 0.06 -2.13 -2.09
H 1.60 2.20 1.70
H -0.24 0.64 -0.90

Frequencies (harmonic, cm-1): 20, 51, 92, 137, 186, 202, 231, 265, 288, 344, 371, 414, 427, 487, 516, 544, 578, 616, 721, 773, 842, 850, 906, 924, 950, 966, 984, 1040, 1068, 1079, 1096, 1106, 1117, 1192, 1229, 1238, 1285, 1306, 1324, 1341, 1354, 1376, 1389, 1410, 1418, 1425, 1460, 1492, 1499, 1507, 1513, 1518, 1658, 2806, 3036, 3043, 3048, 3054, 3080, 3081, 3096, 3096, 3114, 3141, 3500, 3582
Zero-point energy: 531 kJ/mol
Entropy at 298.15 K (vibrations below 60 cm^-1 counted as 60): 443.6 J/(mol K)
Rotational constants (GHz): 1.471, 0.723, 0.561